Computed positions (Å) and forces (kJ/mol/Å, ±0.9), distorted molecules. Atoms in the order of the SMILES, hydrogens last

S[C@H]1N[C@@H]1c1ccc(Cl)cc1

Energy above the relaxed shape: 32.3 kJ/mol

| atom | x (Å) | y (Å) | z (Å) | Fx (kJ/mol/Å) | Fy (kJ/mol/Å) | Fz (kJ/mol/Å) |
| --- | --- | --- | --- | --- | --- | --- |
| S1 | -3.652 | 0.062 | 1.379 | 35.5 | 7.7 | -7.8 |
| C2 | -1.866 | -0.103 | 1.390 | -103.7 | -222.4 | -121.0 |
| N3 | -1.258 | -1.482 | 1.358 | -44.9 | 78.5 | 8.6 |
| C4 | -1.233 | -0.618 | 0.151 | -134.7 | -114.7 | -73.3 |
| C5 | 0.071 | -0.158 | -0.346 | 94.7 | -29.0 | 200.2 |
| C6 | 0.200 | 0.368 | -1.590 | -6.2 | 85.9 | -201.5 |
| C7 | 1.414 | 0.874 | -2.080 | 105.6 | -21.5 | 98.0 |
| C8 | 2.563 | 0.818 | -1.248 | -276.0 | -16.8 | -56.4 |
| Cl9 | 4.042 | 1.427 | -1.777 | 81.5 | 25.9 | -21.6 |
| C10 | 2.386 | 0.300 | 0.026 | 264.7 | -9.6 | 123.9 |
| C11 | 1.213 | -0.197 | 0.508 | -168.2 | 4.2 | -139.4 |
| H12 | -3.852 | -0.132 | 2.688 | 8.2 | -1.2 | 0.2 |
| H13 | -1.329 | 0.587 | 1.927 | 103.1 | 140.8 | 128.2 |
| H14 | -2.028 | -2.164 | 1.307 | 44.3 | 47.7 | -17.9 |
| H15 | -1.938 | -0.927 | -0.658 | 49.9 | 39.1 | 67.6 |
| H16 | -0.665 | 0.432 | -2.263 | 29.5 | -10.3 | 37.3 |
| H17 | 1.513 | 1.311 | -3.057 | -17.5 | -1.4 | -20.6 |
| H18 | 3.292 | 0.254 | 0.676 | -79.0 | 6.6 | -52.0 |
| H19 | 1.108 | -0.652 | 1.467 | 13.4 | -9.3 | 47.4 |

C=C/C=C/[C@H](OC=C)c1ccc(C#N)cc1

Energy above the relaxed shape: 67.1 kJ/mol

| atom | x (Å) | y (Å) | z (Å) | Fx (kJ/mol/Å) | Fy (kJ/mol/Å) | Fz (kJ/mol/Å) |
| --- | --- | --- | --- | --- | --- | --- |
| C1 | 0.816 | -0.099 | -4.998 | 3.0 | 1.3 | -3.5 |
| C2 | 0.991 | 0.470 | -3.801 | -1.9 | -1.2 | 3.1 |
| C3 | 0.065 | 0.300 | -2.694 | 2.5 | 1.9 | 0.4 |
| C4 | 0.236 | 0.865 | -1.493 | -1.6 | -0.7 | -1.1 |
| C5 | -0.697 | 0.653 | -0.344 | 3.0 | 7.8 | 2.9 |
| O6 | -1.133 | 1.943 | 0.073 | -0.5 | -0.5 | -3.0 |
| C7 | -2.216 | 1.986 | 0.892 | -0.8 | 0.1 | 1.4 |
| C8 | -2.896 | 0.965 | 1.413 | -0.9 | 0.5 | -0.1 |
| C9 | 0.005 | -0.090 | 0.773 | 24.4 | -17.3 | 36.6 |
| C10 | -0.010 | -1.483 | 0.791 | 0.1 | 0.8 | -0.2 |
| C11 | 0.670 | -2.184 | 1.775 | 4.2 | 47.6 | 4.4 |
| C12 | 1.377 | -1.483 | 2.754 | 76.0 | 193.0 | 103.3 |
| C13 | 2.079 | -2.202 | 3.779 | -7.0 | -23.7 | -9.5 |
| N14 | 2.644 | -2.785 | 4.604 | 6.1 | -1.6 | 8.6 |
| C15 | 1.464 | -0.024 | 2.833 | -561.4 | -533.4 | -783.6 |
| C16 | 0.713 | 0.602 | 1.752 | 140.3 | 7.8 | 198.5 |
| H17 | -0.043 | -0.724 | -5.199 | -0.9 | -0.7 | -0.1 |
| H18 | 1.524 | 0.050 | -5.800 | -1.6 | -0.8 | 0.7 |
| H19 | 1.860 | 1.092 | -3.620 | 0.1 | 0.5 | -0.2 |
| H20 | -0.805 | -0.323 | -2.872 | -1.3 | -0.7 | -0.6 |
| H21 | 1.098 | 1.493 | -1.295 | 1.2 | 0.6 | 0.4 |
| H22 | -1.561 | 0.072 | -0.679 | -0.1 | -1.5 | 0.7 |
| H23 | -2.489 | 3.013 | 1.086 | 0.2 | -0.6 | -0.4 |
| H24 | -2.633 | -0.070 | 1.261 | -0.3 | 0.1 | 0.0 |
| H25 | -3.748 | 1.186 | 2.034 | 0.8 | 0.1 | -0.3 |
| H26 | -0.558 | -2.022 | 0.029 | -0.8 | -1.7 | -1.4 |
| H27 | 0.655 | -3.263 | 1.795 | 4.0 | -0.2 | 5.1 |
| H28 | 1.945 | 0.444 | 3.505 | 325.0 | 315.5 | 454.2 |
| H29 | 0.714 | 1.683 | 1.742 | -11.8 | 7.4 | -16.8 |

C=C[C@H](S/C=C/Cc1ccccc1)C(F)F

Energy above the relaxed shape: 27.1 kJ/mol

| atom | x (Å) | y (Å) | z (Å) | Fx (kJ/mol/Å) | Fy (kJ/mol/Å) | Fz (kJ/mol/Å) |
| --- | --- | --- | --- | --- | --- | --- |
| C1 | -0.833 | -1.221 | 1.997 | -208.1 | 79.3 | 6.5 |
| C2 | -2.110 | -0.932 | 1.565 | 501.5 | -314.2 | -291.2 |
| C3 | -2.471 | -1.357 | 0.137 | -49.5 | 54.3 | 87.6 |
| S4 | -2.656 | 0.116 | -0.934 | -0.8 | -2.1 | -5.7 |
| C5 | -0.962 | 0.540 | -1.046 | 0.7 | -0.8 | 2.1 |
| C6 | -0.407 | 1.074 | -2.135 | -0.5 | 2.6 | -3.0 |
| C7 | 1.025 | 1.542 | -2.203 | -1.0 | -0.8 | 0.6 |
| C8 | 1.818 | 1.216 | -0.969 | 3.5 | 0.8 | 2.8 |
| C9 | 2.440 | -0.025 | -0.834 | -2.4 | 1.2 | -1.4 |
| C10 | 3.116 | -0.360 | 0.333 | -1.0 | 1.3 | 0.8 |
| C11 | 3.178 | 0.547 | 1.387 | 2.8 | -1.3 | 1.8 |
| C12 | 2.567 | 1.789 | 1.262 | -0.3 | -0.1 | -1.1 |
| C13 | 1.892 | 2.120 | 0.091 | -2.3 | -0.2 | -2.1 |
| C14 | -3.792 | -2.096 | 0.104 | 2.5 | -2.0 | -13.3 |
| F15 | -3.687 | -3.243 | 0.822 | 0.3 | -1.0 | 0.6 |
| F16 | -4.772 | -1.353 | 0.679 | 0.1 | 1.7 | 1.0 |
| H17 | -0.090 | -1.745 | 1.409 | -22.8 | 3.7 | -10.1 |
| H18 | -0.547 | -0.902 | 2.989 | 14.2 | -3.9 | 1.7 |
| H19 | -2.782 | -0.438 | 2.108 | -244.9 | 181.1 | 199.4 |
| H20 | -1.730 | -2.010 | -0.325 | 10.5 | 5.5 | 23.8 |
| H21 | -0.391 | 0.402 | -0.135 | -0.7 | -0.1 | 0.3 |
| H22 | -1.002 | 1.206 | -3.032 | 0.4 | -1.0 | 1.4 |
| H23 | 1.497 | 1.086 | -3.076 | 0.3 | -0.2 | -0.8 |
| H24 | 1.037 | 2.620 | -2.378 | -0.1 | -0.1 | 0.0 |
| H25 | 2.387 | -0.734 | -1.651 | 0.4 | -0.2 | 0.5 |
| H26 | 3.595 | -1.325 | 0.421 | 0.7 | -0.9 | -0.2 |
| H27 | 3.704 | 0.289 | 2.296 | -1.0 | 0.3 | -1.6 |
| H28 | 2.615 | 2.501 | 2.073 | 0.1 | 0.4 | 0.8 |
| H29 | 1.410 | 3.085 | 0.000 | 0.9 | -1.3 | 0.1 |
| H30 | -4.108 | -2.351 | -0.906 | -3.3 | -2.4 | -1.1 |

NC[C@H]1CO[C@@H](C(=O)OO)C1

Energy above the relaxed shape: 54.7 kJ/mol

| atom | x (Å) | y (Å) | z (Å) | Fx (kJ/mol/Å) | Fy (kJ/mol/Å) | Fz (kJ/mol/Å) |
| --- | --- | --- | --- | --- | --- | --- |
| N1 | 1.951 | 0.359 | -0.273 | -888.2 | -349.5 | 345.6 |
| C2 | 1.570 | -1.022 | -0.739 | 98.1 | 84.7 | -30.4 |
| C3 | 0.094 | -1.376 | -0.602 | 9.8 | 41.0 | 16.7 |
| C4 | -0.349 | -1.550 | 0.862 | -2.7 | -2.0 | 2.9 |
| O5 | -1.607 | -0.892 | 0.992 | -0.9 | 0.4 | -0.5 |
| C6 | -1.596 | 0.198 | 0.108 | 1.0 | -0.1 | 0.0 |
| C7 | -0.918 | 1.398 | 0.751 | -1.9 | 0.8 | -2.0 |
| O8 | -0.270 | 1.414 | 1.767 | 2.6 | -1.9 | 0.2 |
| O9 | -1.151 | 2.503 | 0.024 | 0.1 | 0.1 | 0.7 |
| O10 | -0.499 | 3.642 | 0.613 | 0.1 | -1.6 | 0.6 |
| C11 | -0.851 | -0.286 | -1.143 | -2.5 | 2.4 | 1.7 |
| H12 | 1.773 | 0.369 | 0.765 | 68.2 | 44.1 | -154.2 |
| H13 | 2.774 | 0.614 | -0.492 | 714.7 | 188.5 | -174.1 |
| H14 | 2.167 | -1.799 | -0.246 | -4.3 | 2.6 | -0.3 |
| H15 | 1.836 | -1.041 | -1.797 | -3.9 | -15.8 | -3.7 |
| H16 | -0.078 | -2.308 | -1.140 | 8.5 | 2.9 | -0.6 |
| H17 | 0.369 | -1.100 | 1.553 | 0.5 | 0.3 | -0.2 |
| H18 | -0.501 | -2.589 | 1.144 | 0.1 | 1.3 | 0.1 |
| H19 | -2.626 | 0.478 | -0.101 | -0.8 | -0.2 | 0.5 |
| H20 | -0.089 | 3.214 | 1.395 | 0.0 | 1.5 | -1.2 |
| H21 | -1.575 | -0.709 | -1.834 | 0.3 | 0.6 | -1.0 |
| H22 | -0.310 | 0.517 | -1.635 | 1.1 | -0.1 | -0.8 |

OCCc1nccc(OC(F)(F)F)n1

Energy above the relaxed shape: 45.3 kJ/mol

| atom | x (Å) | y (Å) | z (Å) | Fx (kJ/mol/Å) | Fy (kJ/mol/Å) | Fz (kJ/mol/Å) |
| --- | --- | --- | --- | --- | --- | --- |
| O1 | -3.344 | -1.049 | -1.055 | 72.9 | 82.7 | 43.3 |
| C2 | -2.971 | 0.338 | -0.828 | 210.0 | -132.7 | -142.2 |
| C3 | -1.838 | 0.525 | 0.225 | -232.2 | -160.3 | -61.6 |
| C4 | -0.572 | -0.102 | -0.179 | 201.0 | 164.0 | 174.2 |
| N5 | -0.473 | -0.929 | -1.151 | -90.3 | -195.7 | -167.1 |
| C6 | 0.701 | -1.509 | -1.449 | 184.2 | 261.5 | 223.0 |
| C7 | 1.876 | -1.097 | -0.784 | -182.6 | -83.1 | -41.1 |
| C8 | 1.643 | -0.195 | 0.250 | 184.7 | 36.0 | 36.0 |
| O9 | 2.793 | 0.179 | 0.966 | -44.0 | -49.6 | -115.0 |
| C10 | 2.713 | 1.126 | 1.924 | 56.4 | 5.3 | 1.2 |
| F11 | 2.284 | 2.295 | 1.483 | -5.9 | 6.3 | -9.7 |
| F12 | 3.947 | 1.285 | 2.390 | 6.9 | 10.6 | -10.9 |
| F13 | 1.966 | 0.730 | 2.915 | -72.0 | -5.2 | 83.3 |
| N14 | 0.520 | 0.331 | 0.557 | -170.0 | -7.8 | -0.4 |
| H15 | -2.511 | -1.460 | -1.350 | -45.9 | 17.8 | 12.2 |
| H16 | -3.835 | 0.857 | -0.556 | -126.6 | 68.4 | 50.7 |
| H17 | -2.600 | 0.728 | -1.807 | -30.4 | 1.8 | 65.5 |
| H18 | -1.707 | 1.548 | 0.438 | 31.3 | 119.8 | 21.2 |
| H19 | -2.220 | 0.049 | 1.140 | 35.7 | 6.6 | -3.6 |
| H20 | 0.792 | -2.164 | -2.238 | -30.8 | -134.8 | -149.5 |
| H21 | 2.833 | -1.514 | -0.987 | 47.6 | -11.4 | -9.5 |

CC(C)(C)C(=O)C=O

Energy above the relaxed shape: 37.1 kJ/mol

| atom | x (Å) | y (Å) | z (Å) | Fx (kJ/mol/Å) | Fy (kJ/mol/Å) | Fz (kJ/mol/Å) |
| --- | --- | --- | --- | --- | --- | --- |
| C1 | -0.314 | -1.364 | 0.643 | 136.2 | 23.0 | 220.4 |
| C2 | 0.063 | -0.188 | -0.217 | 71.5 | 27.9 | -220.0 |
| C3 | -0.056 | -0.564 | -1.744 | 35.6 | -150.4 | 199.9 |
| C4 | 1.509 | 0.268 | 0.040 | -58.7 | -97.5 | 170.1 |
| C5 | -0.846 | 0.984 | 0.010 | -26.3 | -7.0 | -3.9 |
| O6 | -1.573 | 1.496 | -0.821 | 26.8 | -19.0 | 8.8 |
| C7 | -0.920 | 1.602 | 1.374 | -39.9 | 133.7 | 313.1 |
| O8 | -0.325 | 1.279 | 2.409 | -63.4 | 9.0 | -205.3 |
| H9 | -1.325 | -1.640 | 0.502 | -102.1 | -45.2 | -23.6 |
| H10 | -0.183 | -1.085 | 1.740 | -23.8 | -35.3 | -127.1 |
| H11 | 0.353 | -2.232 | 0.487 | -34.7 | 42.7 | -23.2 |
| H12 | 0.621 | -1.454 | -1.871 | -63.2 | 87.4 | -21.9 |
| H13 | -1.091 | -0.870 | -1.892 | 8.9 | 5.9 | -48.7 |
| H14 | 0.232 | 0.255 | -2.364 | 6.6 | 36.6 | -47.9 |
| H15 | 2.178 | -0.560 | -0.134 | 21.0 | -25.5 | -29.1 |
| H16 | 1.631 | 0.527 | 1.095 | -0.6 | 4.4 | -8.0 |
| H17 | 1.800 | 1.099 | -0.530 | 29.2 | 104.2 | -96.9 |
| H18 | -1.670 | 2.468 | 1.469 | 77.0 | -94.7 | -56.6 |